## Bond dissociation enthalpies, calculated (isolated molecules, 298.15 K, ±2 kJ/mol)

### O=C(O)CC(=O)C[N+](=O)[O-]

bond: radicals formed | bond dissociation enthalpy (kJ/mol)
C-N: [CH2]C(=O)CC(=O)O + O=[N+][O-] | 215.2
C-C: [CH2]C(=O)O + O=[C]C[N+](=O)[O-] | 335.0
C-C: O=[C]CC(=O)O + [CH2][N+](=O)[O-] | 340.5
C-C: O=[C]O + [CH2]C(=O)C[N+](=O)[O-] | 353.6
C-H: O=C(O)[CH]C(=O)C[N+](=O)[O-] + [H] | 387.0
C-H: O=C(O)CC(=O)[CH][N+](=O)[O-] + [H] | 396.2
C-O: O=[C]CC(=O)C[N+](=O)[O-] + [OH] | 460.6
O-H: [O]C(=O)CC(=O)C[N+](=O)[O-] + [H] | 469.9

### O=C(O)CC(=O)Cc1ccccc1

C-C: O=[C]CC(=O)O + [CH2]c1ccccc1 | 308.1
C-C: [CH2]C(=O)O + O=[C]Cc1ccccc1 | 332.3
C-H: O=C(O)CC(=O)[CH]c1ccccc1 + [H] | 353.6
C-C: O=[C]O + [CH2]C(=O)Cc1ccccc1 | 359.6
C-H: O=C(O)[CH]C(=O)Cc1ccccc1 + [H] | 383.8
C-C: [CH2]C(=O)CC(=O)O + [c]1ccccc1 | 408.7
C-O: O=[C]CC(=O)Cc1ccccc1 + [OH] | 455.8
O-H: [O]C(=O)CC(=O)Cc1ccccc1 + [H] | 461.3
C-H: O=C(O)CC(=O)Cc1c[c]ccc1 + [H] | 471.3
C-H: O=C(O)CC(=O)Cc1[c]cccc1 + [H] | 471.7
C-H: O=C(O)CC(=O)Cc1cc[c]cc1 + [H] | 472.5